## Electron affinities of radicals, calculated (isolated molecules, 298.15 K, from a machine-learned potential, ±0.6 kcal/mol)

| radical | anion | electron affinity (kcal/mol) |
| --- | --- | --- |
| CSC1O[C]1S(C)(=O)=O | CSC1O[C-]1S(C)(=O)=O | 56.0 |
| [CH2]S(=O)(=O)C1OC1SC | [CH2-]S(=O)(=O)C1OC1SC | 59.9 |
| C[Si](C)(C)C1OC1c1ccc([NH])cc1 | C[Si](C)(C)C1OC1c1ccc([NH-])cc1 | 41.4 |
| Cc1ccc(C2O[C]2C(N)=O)cc1 | Cc1ccc(C2O[C-]2C(N)=O)cc1 | 37.6 |
| Cc1ccc(C2OC2C([NH])=O)cc1 | Cc1ccc(C2OC2C([NH-])=O)cc1 | 71.9 |